**Calculated conformers of C#CN1CCO[C@@H](S)C1 (gas phase, atoms numbered as in the SMILES, hydrogens last, ±0.4 kJ/mol)**

conformer	shape	energy above the lowest (kJ/mol)
1	O6-C7-S8-H16 67°	0.00
2	O6-C7-S8-H16 68°	1.74
3	O6-C7-S8-H16 -71°	2.62
4	O6-C7-S8-H16 -170°	7.94
5	O6-C7-S8-H16 -172°	9.26